Computed effects of one substituent (isolated molecules, 298.15 K, ±0.6 kcal/mol)

Bond dissociation enthalpy

| substituent | molecule | product | bond dissociation enthalpy (kcal/mol) |
| --- | --- | --- | --- |
| nitro | CC(C)c1cccc2cc([N+](=O)[O-])[nH]c12 | CC(C)c1c[c]cc2cc([N+](=O)[O-])[nH]c12 + [H] | 113.2 |
| tert-butyl | CC(C)c1cccc2cc(C(C)(C)C)[nH]c12 | CC(C)c1c[c]cc2cc(C(C)(C)C)[nH]c12 + [H] | 112.7 |
| formyl | CC(C)c1cccc2cc(C=O)[nH]c12 | CC(C)c1c[c]cc2cc(C=O)[nH]c12 + [H] | 113.1 |
| cyclopropyl | CC(C)c1cccc2cc(C3CC3)[nH]c12 | CC(C)c1c[c]cc2cc(C3CC3)[nH]c12 + [H] | 112.8 |
| ethyl | CCc1cc2cccc(C(C)C)c2[nH]1 | CCc1cc2c[c]cc(C(C)C)c2[nH]1 + [H] | 112.7 |
| methylthio | CSc1cc2cccc(C(C)C)c2[nH]1 | CSc1cc2c[c]cc(C(C)C)c2[nH]1 + [H] | 112.8 |
| H | CC(C)c1cccc2cc[nH]c12 | CC(C)c1c[c]cc2cc[nH]c12 + [H] | 112.8 |
| isopropyl | CC(C)c1cc2cccc(C(C)C)c2[nH]1 | CC(C)c1cc2c[c]cc(C(C)C)c2[nH]1 + [H] | 112.2 |

Hydrogenation of the C=C bond with [H][H]

| substituent | molecule | product | reaction enthalpy (kcal/mol) |
| --- | --- | --- | --- |
| hydroxy | OC1=CC1c1ccccc1 | OC1CC1c1ccccc1 | -49.6 |
| trifluoromethyl | FC(F)(F)C1=CC1c1ccccc1 | FC(F)(F)C1CC1c1ccccc1 | -60.2 |
| 4-chlorophenyl | Clc1ccc(C2=CC2c2ccccc2)cc1 | Clc1ccc(C2CC2c2ccccc2)cc1 | -47.8 |
| cyano | N#CC1=CC1c1ccccc1 | N#CC1CC1c1ccccc1 | -53.7 |
| methylsulfonyl | CS(=O)(=O)C1=CC1c1ccccc1 | CS(=O)(=O)C1CC1c1ccccc1 | -58.4 |
| H | C1=CC1c1ccccc1 | c1ccc(C2CC2)cc1 | -55.8 |
| benzyl | C1=C(Cc2ccccc2)C1c1ccccc1 | c1ccc(CC2CC2c2ccccc2)cc1 | -49.4 |
| hydroxymethyl | OCC1=CC1c1ccccc1 | OCC1CC1c1ccccc1 | -51.9 |